# Isomers (computed, gas phase, 298.15 K, ±0.2 kcal/mol)

## C13H27N3O3Si

| isomer | ΔH relative to the lowest isomer listed (kcal/mol) |
| --- | --- |
| C[Si](C)(C)[C@@]12C[C@@H](NN)[C@H]([N+](=O)[O-])CC[C@H]1CCCO2 | 2.4 |
| C[Si](C)(C)[C@@]12C[C@@H](NN)[C@@H]([N+](=O)[O-])CC[C@H]1CCCO2 | 1.7 |
| C[Si](C)(C)[C@@]12C[C@@H](NN)[C@@H]([N+](=O)[O-])CC[C@@H]1CCCO2 | 0.6 |
| C[Si](C)(C)[C@@]12C[C@@H](NN)[C@H]([N+](=O)[O-])CC[C@@H]1CCCO2 | 0.0 |

## C9H16Si

| isomer | ΔH relative to the lowest isomer listed (kcal/mol) |
| --- | --- |
| CC#C[C@@H]1C[C@H]1[Si](C)(C)C | 0.2 |
| CC#C[C@@H]1C[C@@H]1[Si](C)(C)C | 0.0 |

## C11H14O

| isomer | ΔH relative to the lowest isomer listed (kcal/mol) |
| --- | --- |
| COC[C@@H]1C[C@H]1c1ccccc1 | 0.2 |
| COC[C@@H]1C[C@@H]1c1ccccc1 | 0.0 |